Conformers (computed, isolated molecules, atoms numbered as in the SMILES, hydrogens last, ±0.4 kJ/mol):

**C#C[C@]1(S(C)(=O)=O)CCCc2cc(Br)ccc2N1**

conformer: shape, ΔE (kJ/mol)
1: C2-C3-S4-C5 -176°; hydrogen bond N18-H···O6 2.22 Å, 0.00
2: C2-C3-S4-C5 -42°; hydrogen bond N18-H···O7 2.16 Å, 1.23
3: C2-C3-S4-C5 56°, 2.32
4: C2-C3-S4-C5 59°, 9.54
5: C2-C3-S4-C5 48°, 10.81

**C=C/C=C(/C=O)C(=O)C#N**

1: C1-C2-C3-C4 180°; C3-C4-C5-O6 1°; C3-C4-C7-O8 -1°, 0.00
2: C1-C2-C3-C4 179°; C3-C4-C5-O6 -1°; C3-C4-C7-O8 -164°, 0.92
3: C1-C2-C3-C4 179°; C3-C4-C5-O6 -172°; C3-C4-C7-O8 34°, 2.97
4: C1-C2-C3-C4 -40°; C3-C4-C5-O6 1°; C3-C4-C7-O8 148°, 16.25
5: C1-C2-C3-C4 39°; C3-C4-C5-O6 176°; C3-C4-C7-O8 -52°, 20.95

**CS[C@H]1CC[C@]2(NC(C)=O)S[C@H](C#N)CCC[C@@H]12**

1: C1-S2-C3-C4 157°; C5-C6-N7-C8 -67°; C6-N7-C8-C9 178°, 0.00
2: C1-S2-C3-C4 156°; C5-C6-N7-C8 -53°; C6-N7-C8-C9 172°, 0.28
3: C1-S2-C3-C4 59°; C5-C6-N7-C8 -54°; C6-N7-C8-C9 173°, 0.40
4: C1-S2-C3-C4 59°; C5-C6-N7-C8 -66°; C6-N7-C8-C9 170°, 2.51
5: C1-S2-C3-C4 60°; C5-C6-N7-C8 -57°; C6-N7-C8-C9 172°, 3.22

**C=CO[C@H](/C=C/c1ccc(OC)cc1)[N+](=O)[O-]**

1: C1-C2-O3-C4 -3°; C2-O3-C4-C5 -172°; O3-C4-C5-C6 137°; C5-C6-C7-C8 0°; C9-C10-O11-C12 180°, 0.00
2: C1-C2-O3-C4 -3°; C2-O3-C4-C5 -172°; O3-C4-C5-C6 136°; C5-C6-C7-C8 -9°; C9-C10-O11-C12 -1°, 0.72
3: C1-C2-O3-C4 -4°; C2-O3-C4-C5 -170°; O3-C4-C5-C6 -1°; C5-C6-C7-C8 -176°; C9-C10-O11-C12 1°, 1.85
4: C1-C2-O3-C4 -173°; C2-O3-C4-C5 -173°; O3-C4-C5-C6 138°; C5-C6-C7-C8 179°; C9-C10-O11-C12 0°, 8.06

**C=CO[C@H](/C=C\c1ccc(OC)cc1)[N+](=O)[O-]**

1: C1-C2-O3-C4 -3°; C2-O3-C4-C5 -171°; O3-C4-C5-C6 132°; C5-C6-C7-C8 41°; C9-C10-O11-C12 -1°, 0.00
2: C1-C2-O3-C4 -3°; C2-O3-C4-C5 -172°; O3-C4-C5-C6 106°; C5-C6-C7-C8 144°; C9-C10-O11-C12 -1°, 3.74
3: C1-C2-O3-C4 3°; C2-O3-C4-C5 -84°; O3-C4-C5-C6 131°; C5-C6-C7-C8 -140°; C9-C10-O11-C12 -179°, 8.63
4: C1-C2-O3-C4 3°; C2-O3-C4-C5 -85°; O3-C4-C5-C6 130°; C5-C6-C7-C8 -140°; C9-C10-O11-C12 0°, 9.85

**CC(C)C/N=C/CO**

1: C1-C2-C4-N5 175°; C2-C4-N5-C6 122°; N5-C6-C7-O8 1°; C6-C7-O8-H21 -3°; hydrogen bond O8-H···N5 2.03 Å, 0.00
2: C1-C2-C4-N5 178°; C2-C4-N5-C6 -119°; N5-C6-C7-O8 0°; C6-C7-O8-H21 1°; hydrogen bond O8-H···N5 2.03 Å, 1.69
3: C1-C2-C4-N5 -62°; C2-C4-N5-C6 123°; N5-C6-C7-O8 1°; C6-C7-O8-H21 -2°; hydrogen bond O8-H···N5 2.03 Å, 2.04
4: C1-C2-C4-N5 -62°; C2-C4-N5-C6 -179°; N5-C6-C7-O8 0°; C6-C7-O8-H21 0°; hydrogen bond O8-H···N5 2.02 Å, 8.90
5: C1-C2-C4-N5 176°; C2-C4-N5-C6 -122°; N5-C6-C7-O8 121°; C6-C7-O8-H21 -66°, 15.63